## Computed conformers (gas phase, atoms numbered as in the SMILES, hydrogens last, ±0.4 kJ/mol)

### NCOC(=S)Cc1ccco1

conformer: shape | energy above the lowest (kJ/mol)
1: H12-N1-C2-O3 -58°; N1-C2-O3-C4 -75°; C2-O3-C4-S5 -2°; O3-C4-C6-C7 -80°; C4-C6-C7-C8 -97° | 0.0
2: H12-N1-C2-O3 60°; N1-C2-O3-C4 -179°; C2-O3-C4-S5 -3°; O3-C4-C6-C7 -74°; C4-C6-C7-C8 -93° | 5.2
3: H12-N1-C2-O3 131°; N1-C2-O3-C4 74°; C2-O3-C4-S5 4°; O3-C4-C6-C7 75°; C4-C6-C7-C8 -4° | 13.0
4: H12-N1-C2-O3 -131°; N1-C2-O3-C4 -75°; C2-O3-C4-S5 0°; O3-C4-C6-C7 75°; C4-C6-C7-C8 95° | 13.7
5: H12-N1-C2-O3 102°; N1-C2-O3-C4 -74°; C2-O3-C4-S5 -3°; O3-C4-C6-C7 -79°; C4-C6-C7-C8 -94° | 14.5

### CO[C@H]1CC[C@H]2CCCN[C@@H]21

1: C1-O2-C3-C4 73°; C5 on C6 equatorial; C3 on C11 equatorial | 0.0
2: C1-O2-C3-C4 171°; C5 on C6 equatorial; C3 on C11 equatorial | 7.7
3: C1-O2-C3-C4 151°; C5 on C6 equatorial; C3 on C11 equatorial | 7.9
4: C1-O2-C3-C4 -69°; C5 on C6 equatorial; C3 on C11 equatorial | 11.2
5: C1-O2-C3-C4 76°; C5 on C6 equatorial; C3 on C11 equatorial | 11.7

### CO[C@H]1CC[C@@H]2CCCN[C@@H]21

1: C1-O2-C3-C4 72°; C5 on C6 equatorial; C3 on C11 axial | 0.0
2: C1-O2-C3-C4 80°; C5 on C6 axial; C3 on C11 equatorial | 2.6
3: C1-O2-C3-C4 173°; C5 on C6 equatorial; C3 on C11 axial | 3.8
4: C1-O2-C3-C4 77°; C5 on C6 equatorial; C3 on C11 axial | 5.8
5: C1-O2-C3-C4 74° | 9.2

### C[Si](C)(C)[C@H]1CC[C@H]1S(C)(=O)=O

1: C1-Si2-C5-C6 -168°; C7-C8-S9-C10 -69° | 0.0
2: C1-Si2-C5-C6 72°; C7-C8-S9-C10 178° | 0.6
3: C1-Si2-C5-C6 -54°; C7-C8-S9-C10 41° | 11.2
4: C1-Si2-C5-C6 174°; C7-C8-S9-C10 176° | 12.9
5: C1-Si2-C5-C6 73°; C7-C8-S9-C10 45° | 17.8

### C[Si](C)(C)[C@H]1CC[C@@H]1S(C)(=O)=O

1: C1-Si2-C5-C6 53°; C7-C8-S9-C10 67° | 0.0
2: C1-Si2-C5-C6 -170°; C7-C8-S9-C10 -172° | 1.6
3: C1-Si2-C5-C6 -63°; C7-C8-S9-C10 -173° | 4.9
4: C1-Si2-C5-C6 70°; C7-C8-S9-C10 -51° | 6.3

### COC(=O)[C@H]1COC(=O)[C@@H]1Cl

1: C1-O2-C3-O4 0°; O2-C3-C5-C6 110° | 0.0
2: C1-O2-C3-O4 0°; O2-C3-C5-C6 71° | 1.0
3: C1-O2-C3-O4 0°; O2-C3-C5-C6 -152° | 2.1
4: C1-O2-C3-O4 0°; O2-C3-C5-C6 -121° | 2.8